**Enthalpies of homolysis (calculated, gas phase, 298.15 K, some bonds left out, ±0.5 kcal/mol)**

CC(CCO)C(=O)OO:

{"bond": "O-H", "radicals_formed": "CC(CC[O])C(=O)OO + hydrogen atom, [H]", "enthalpy_of_homolysis_kcal_per_mol": 105.6}
{"bond": "C-H", "radicals_formed": "[CH2]C(CCO)C(=O)OO + hydrogen atom, [H]", "enthalpy_of_homolysis_kcal_per_mol": 102.6}
{"bond": "C-H", "radicals_formed": "CC([CH]CO)C(=O)OO + hydrogen atom, [H]", "enthalpy_of_homolysis_kcal_per_mol": 100.9}
{"bond": "O-H", "radicals_formed": "CC(CCO)C(=O)O[O] + hydrogen atom, [H]", "enthalpy_of_homolysis_kcal_per_mol": 97.4}
{"bond": "C-H", "radicals_formed": "CC(C[CH]O)C(=O)OO + hydrogen atom, [H]", "enthalpy_of_homolysis_kcal_per_mol": 95.0}
{"bond": "C-O", "radicals_formed": "[CH2]CC(C)C(=O)OO + hydroxyl radical, [OH]", "enthalpy_of_homolysis_kcal_per_mol": 94.9}
{"bond": "C-H", "radicals_formed": "C[C](CCO)C(=O)OO + hydrogen atom, [H]", "enthalpy_of_homolysis_kcal_per_mol": 90.7}
{"bond": "C-C", "radicals_formed": "[CH2]C(C)C(=O)OO + [CH2]O", "enthalpy_of_homolysis_kcal_per_mol": 88.2}
{"bond": "C-C", "radicals_formed": "methyl radical, [CH3] + O=C([CH]CCO)OO", "enthalpy_of_homolysis_kcal_per_mol": 84.0}
{"bond": "C-C", "radicals_formed": "C[CH]C(=O)OO + [CH2]CO", "enthalpy_of_homolysis_kcal_per_mol": 83.3}
{"bond": "C-O", "radicals_formed": "CC([C]=O)CCO + [O]O", "enthalpy_of_homolysis_kcal_per_mol": 83.2}
{"bond": "O-O", "radicals_formed": "CC(CCO)C([O])=O + hydroxyl radical, [OH]", "enthalpy_of_homolysis_kcal_per_mol": 46.3}

CC(CCO)C(C)(C)C:

{"bond": "O-H", "radicals_formed": "CC(CC[O])C(C)(C)C + hydrogen atom, [H]", "enthalpy_of_homolysis_kcal_per_mol": 104.2}
{"bond": "C-H", "radicals_formed": "[CH2]C(C)(C)C(C)CCO + hydrogen atom, [H]", "enthalpy_of_homolysis_kcal_per_mol": 101.0}
{"bond": "C-H", "radicals_formed": "[CH2]C(CCO)C(C)(C)C + hydrogen atom, [H]", "enthalpy_of_homolysis_kcal_per_mol": 100.0}
{"bond": "C-H", "radicals_formed": "CC([CH]CO)C(C)(C)C + hydrogen atom, [H]", "enthalpy_of_homolysis_kcal_per_mol": 98.0}
{"bond": "C-H", "radicals_formed": "C[C](CCO)C(C)(C)C + hydrogen atom, [H]", "enthalpy_of_homolysis_kcal_per_mol": 96.4}
{"bond": "C-H", "radicals_formed": "CC(C[CH]O)C(C)(C)C + hydrogen atom, [H]", "enthalpy_of_homolysis_kcal_per_mol": 94.2}
{"bond": "C-O", "radicals_formed": "[CH2]CC(C)C(C)(C)C + hydroxyl radical, [OH]", "enthalpy_of_homolysis_kcal_per_mol": 93.3}
{"bond": "C-C", "radicals_formed": "C[CH]C(C)(C)C + [CH2]CO", "enthalpy_of_homolysis_kcal_per_mol": 85.4}
{"bond": "C-C", "radicals_formed": "methyl radical, [CH3] + CC(C)(C)[CH]CCO", "enthalpy_of_homolysis_kcal_per_mol": 85.2}
{"bond": "C-C", "radicals_formed": "[CH2]C(C)C(C)(C)C + [CH2]O", "enthalpy_of_homolysis_kcal_per_mol": 84.8}
{"bond": "C-C", "radicals_formed": "C[C](C)C(C)CCO + methyl radical, [CH3]", "enthalpy_of_homolysis_kcal_per_mol": 84.5}
{"bond": "C-C", "radicals_formed": "C[CH]CCO + tert-butyl radical, C[C](C)C", "enthalpy_of_homolysis_kcal_per_mol": 81.3}